# Conformers, computed (isolated molecules, atoms numbered as in the SMILES, hydrogens last, machine-learned potential, ±0.4 kJ/mol)

## C/N=N/CB(O)O

| conformer | shape | ΔE (kJ/mol) |
| --- | --- | --- |
| 1 | N2-N3-C4-B5 -34°; N3-C4-B5-O6 -157°; C4-B5-O6-H13 -177°; C4-B5-O7-H14 0°; hydrogen bond O7-H···N2 1.93 Å | 0.00 |
| 2 | N2-N3-C4-B5 -129°; N3-C4-B5-O6 -14°; C4-B5-O6-H13 1°; C4-B5-O7-H14 178°; hydrogen bond O6-H···N3 2.28 Å | 2.31 |
| 3 | N2-N3-C4-B5 -53°; N3-C4-B5-O6 -146°; C4-B5-O6-H13 5°; C4-B5-O7-H14 0°; hydrogen bond O7-H···N2 1.99 Å | 11.24 |

## N#Cc1ccc(COC(=N)CCCl)cc1

| conformer | shape | ΔE (kJ/mol) |
| --- | --- | --- |
| 1 | C5-C6-C7-O8 -68°; C6-C7-O8-C9 -78°; C7-O8-C9-N10 -8°; O8-C9-C11-C12 -57°; C9-C11-C12-Cl13 -60° | 0.00 |
| 2 | C5-C6-C7-O8 53°; C6-C7-O8-C9 -163°; C7-O8-C9-N10 -6°; O8-C9-C11-C12 -44°; C9-C11-C12-Cl13 -59° | 0.97 |
| 3 | C5-C6-C7-O8 125°; C6-C7-O8-C9 170°; C7-O8-C9-N10 4°; O8-C9-C11-C12 48°; C9-C11-C12-Cl13 60° | 1.12 |
| 4 | C5-C6-C7-O8 108°; C6-C7-O8-C9 -82°; C7-O8-C9-N10 -3°; O8-C9-C11-C12 -62°; C9-C11-C12-Cl13 -179° | 3.03 |
| 5 | C5-C6-C7-O8 -110°; C6-C7-O8-C9 81°; C7-O8-C9-N10 2°; O8-C9-C11-C12 -58°; C9-C11-C12-Cl13 -179° | 3.77 |

## C#C[C@H]1C[C@H]1/C=C/[SiH3]

| conformer | shape | ΔE (kJ/mol) |
| --- | --- | --- |
| 1 | C4-C5-C6-C7 -145° | 0.00 |
| 2 | C4-C5-C6-C7 -15° | 6.28 |

## C#C[C@H]1C[C@@H]1/C=C/[SiH3]

| conformer | shape | ΔE (kJ/mol) |
| --- | --- | --- |
| 1 | C4-C5-C6-C7 14° | 0.00 |
| 2 | C4-C5-C6-C7 -26° | 0.85 |
| 3 | C4-C5-C6-C7 -88° | 1.71 |

## C#C[C@H]1C[C@@H]1/C=C\[SiH3]

| conformer | shape | ΔE (kJ/mol) |
| --- | --- | --- |
| 1 | C4-C5-C6-C7 43° | 0.00 |
| 2 | C4-C5-C6-C7 -118° | 0.12 |

## CNc1sncc1NC(=O)[C@]12CC[C@@]1([N+](=O)[O-])N2

| conformer | shape | ΔE (kJ/mol) |
| --- | --- | --- |
| 1 | C1-N2-C3-S4 9°; C6-C7-N8-C9 -145°; C7-N8-C9-O10 1°; N8-C9-C11-C12 -176°; C13-C14-N15-O16 -176°; hydrogen bond N2-H···O10 1.91 Å | 0.00 |
| 2 | C1-N2-C3-S4 10°; C6-C7-N8-C9 -44°; C7-N8-C9-O10 9°; N8-C9-C11-C12 -172°; C13-C14-N15-O16 -176°; hydrogen bond N2-H···O16 2.22 Å; hydrogen bond N8-H···N18 2.28 Å | 5.41 |
| 3 | C1-N2-C3-S4 91°; C6-C7-N8-C9 -10°; C7-N8-C9-O10 2°; N8-C9-C11-C12 -168°; C13-C14-N15-O16 5° | 15.17 |
| 4 | C1-N2-C3-S4 -9°; C6-C7-N8-C9 23°; C7-N8-C9-O10 6°; N8-C9-C11-C12 -176°; C13-C14-N15-O16 3° | 16.12 |